# Enthalpies of isomers (computed, isolated molecules, 298.15 K)

## C10H19NO (±0.9 kJ/mol)

isomer,ΔH relative to the lowest isomer listed (kJ/mol)
CC[C@H]1CCC[C@H](NC(C)=O)C1,3.9
CC[C@H]1CCC[C@@H](NC(C)=O)C1,0.0

## C9H18O (±1.9 kJ/mol)

isomer,ΔH relative to the lowest isomer listed (kJ/mol)
CC(C)(C)C[C@H]1CCCO1,10.4
C[C@H]1CCCCC[C@@H]1CO,8.4
CC(C)[C@H]1CCCO[C@@H]1C,0.0

## C9H16BNO3 (±1 kJ/mol)

isomer,ΔH relative to the lowest isomer listed (kJ/mol)
NC(=O)OB(O)[C@H]1C[C@H]2CCCC[C@@H]21,20.0
NC(=O)OB(O)[C@H]1C[C@H]2CCCC[C@H]21,2.3
NC(=O)OB(O)[C@H]1C[C@@H]2CCCC[C@@H]21,0.0

## C17H24N2OS (±1.3 kJ/mol)

isomer,ΔH relative to the lowest isomer listed (kJ/mol)
C(=C/[C@H]1C[C@@H]2CCNCC[C@@H]2CCS1)/Oc1cccnc1,12.0
C(=C/[C@H]1C[C@H]2CCNCC[C@H]2CCS1)/Oc1cccnc1,4.0
C(=C/[C@H]1C[C@@H]2CCNCC[C@H]2CCS1)/Oc1cccnc1,0.2
C(=C/[C@H]1C[C@H]2CCNCC[C@@H]2CCS1)/Oc1cccnc1,0.0

## C9H12O (±0.8 kJ/mol)

isomer,ΔH relative to the lowest isomer listed (kJ/mol)
C=C(/C=C\C#CC)CCO,6.9
C=C(/C=C/C#CC)CCO,0.0

## C5H12N2O3S2 (±2 kJ/mol)

isomer,ΔH relative to the lowest isomer listed (kJ/mol)
C[C@]1(S(N)(=O)=O)O[C@H](N)CCS1,39.7
CSCNC(=O)NCS(C)(=O)=O,0.0